**Electron affinities of radicals (calculated, isolated molecules, 298.15 K, ±1.9 kJ/mol)**

radical	anion	electron affinity (kJ/mol)
[O]C(=O)C(CF)=NO	O=C([O-])C(CF)=NO	446.6
O=C(O)[CH]C(S)=NO	O=C(O)[CH-]C(S)=NO	244.6
O=C(O)CC([S])=NO	O=C(O)CC([S-])=NO	352.8
[O]C(=O)CCC=NO	O=C([O-])CCC=NO	347.8
O=C(O)[CH]CC=NO	O=C(O)[CH-]CC=NO	192.4
[O]N=C(C=O)CC1CO1	O=CC(CC1CO1)=N[O-]	260.6
[O]N=CC[N+](=O)[O-]	O=[N+]([O-])CC=N[O-]	219.5
[O]N=C(CO)C(F)(F)F	[O-]N=C(CO)C(F)(F)F	264.0